Proton affinities (computed, isolated molecules, 298.15 K, ±1.8 kJ/mol)

**CC#CCC=C=O**

ion formed,atom,proton affinity (kJ/mol)
CC#CCC=C=[OH+],O,700.0

**CC(=C=O)C#N**

ion formed,atom,proton affinity (kJ/mol)
CC(=C=O)C#[NH+],N,803.6
CC(=C=[OH+])C#N,O,602.5

**CC(=C=O)C(=O)O**

ion formed,atom,proton affinity (kJ/mol)
CC(=C=O)C(O)=[OH+],O,822.9
CC(=C=[OH+])C(=O)O,O,647.8

**CC(=C=O)C(C)C**

ion formed,atom,proton affinity (kJ/mol)
CC(=C=[OH+])C(C)C,O,728.6